**Bonds broken and formed, computed (isolated molecules, 298.15 K, bond dissociation enthalpies in kJ/mol, ±2 kJ/mol)**

CC#CCC=NO + hydrogen bromide (Br) → ON=CCC#CCBr + hydrogen ([H][H])
Broken: C-H in CC#CCC=NO 381.5, Br-H in hydrogen bromide (Br) 364.7
Formed: C-Br in ON=CCC#CCBr 236.7, H-H in hydrogen ([H][H]) 435.4
ΔH = 746.2 - 672.1 = 74.1 kJ/mol

CC(=NO)c1ccco1 + bromine (BrBr) → CC(Br)=NO + 2-bromofuran (Brc1ccco1)
Broken: C-C in CC(=NO)c1ccco1 499.3, Br-Br in bromine (BrBr) 192.5
Formed: C-Br in CC(Br)=NO 316.1, C-Br in 2-bromofuran (Brc1ccco1) 359.6
ΔH = 691.8 - 675.7 = 16.1 kJ/mol